# Enthalpies of isomers, calculated (isolated molecules, 298.15 K)

## C13H19F3O (±0.03 eV)

isomer,relative enthalpy (eV)
FC(F)(F)[C@@H]1C[C@@H]2[C@H]3CCC[C@H]3CCO[C@@H]2C1,0.000
C#C[C@@H]1CCC[C@H]([C@@H](C)COC(F)(F)F)CC1,1.744

## C11H13ClN4O2S (±0.013 eV)

isomer,relative enthalpy (eV)
CC(C)O[C@@H](c1nnsn1)[C@@H]1c2nocc2C[C@H]1Cl,0.000
CC(C)O[C@@H](c1nnsn1)[C@@H]1c2nocc2C[C@@H]1Cl,0.001
CC(C)O[C@@H](c1nnsn1)[C@H]1c2nocc2C[C@@H]1Cl,0.028
CC(C)O[C@@H](c1nnsn1)[C@H]1c2nocc2C[C@H]1Cl,0.041

## C9H13NO3 (±0.01 eV)

isomer,relative enthalpy (eV)
CO[C@@H]1C(=O)NC(=O)[C@H]1C1CCC1,0.000
CO[C@@H]1C(=O)NC(=O)[C@@H]1C1CCC1,0.048

## C8H8O2 (±0.02 eV)

isomer,relative enthalpy (eV)
O=C/C=C/Cc1ccco1,0.000
O=CC/C=C/c1ccco1,0.000
C=C[C@@H](C=O)c1ccco1,0.256
C#C[C@@H](C=O)/C=C/C(C)=O,1.300
CC#C/C=C\C(C=O)C=O,1.321
CC#C[C@@H](C=O)/C=C/C=O,1.341